Geometry (calculated, isolated molecules, Å, at the energy minimum)

FC(F)c1ccc(-c2ccncc2)cc1, C12H9F2N:

24
FC(F)c1ccc(-c2ccncc2)cc1 C12H9F2N
C 0.0090 1.0161 3.7703
F 0.9109 -2.4043 -4.0556
C -0.8031 -0.8633 -0.6166
C -0.3995 -1.2390 -1.8899
C 1.1700 -1.0890 -3.8309
C -2.1618 1.0012 3.1031
H 1.5105 0.4916 2.3332
H -3.2007 1.1568 3.3635
H 0.7195 1.1707 4.5719
C 0.7648 -0.7075 -2.4376
C -0.4744 0.4400 1.4896
H -1.6937 -1.3015 -0.1880
F 2.5016 -0.9009 -4.0127
C -0.0508 0.0465 0.1304
H 1.6977 1.2924 0.1270
H -0.9771 -1.9606 -2.4500
H 2.4213 0.6179 -2.1311
C 1.5186 0.2040 -1.7068
N -1.2763 1.1984 4.0832
C -1.8183 0.6266 1.8107
H 0.6516 -0.5210 -4.6035
C 1.1136 0.5735 -0.4308
C 0.4549 0.6437 2.5092
H -2.5885 0.5078 1.0614

Rotational constants (GHz): 2.251, 0.245, 0.227

FC(F)c1ccc(C2CC2)cc1, C10H10F2:

22
FC(F)c1ccc(C2CC2)cc1 C10H10F2
H -0.2769 -2.9657 -0.8223
H -1.1172 2.5128 1.4401
C -0.5029 0.4620 1.2960
H -0.4370 -3.9896 0.6756
H 0.3410 1.2521 -2.3770
C -0.7070 3.3898 -1.0886
C 0.0151 -0.5498 0.4877
C 0.0945 1.0292 -1.3488
C 0.3130 -0.2443 -0.8427
H -0.7310 0.2476 2.3317
H -1.7078 3.4894 -1.5090
F -0.5798 4.3400 -0.1247
C 1.4013 -2.7449 0.6117
C -0.7247 1.7392 0.7962
C 0.0142 -3.1302 0.2045
H -0.0492 -1.9950 2.0939
F 0.1758 3.6956 -2.0765
H 1.8970 -3.3412 1.3618
C -0.4246 2.0283 -0.5299
C 0.2307 -1.9022 1.0539
H 0.7242 -1.0033 -1.4952
H 2.0514 -2.3201 -0.1384

Rotational constants (GHz): 2.856, 0.434, 0.393